Vibrations (computed, isolated molecules, harmonic)

**C=C(CCl)CO/C=C\C(F)(F)F, C7H8ClF3O**

Frequencies (harmonic, cm-1): 25, 26, 31, 69, 96, 119, 190, 245, 277, 317, 359, 401, 452, 479, 531, 580, 604, 631, 688, 724, 771, 791, 852, 860, 938, 948, 953, 986, 998, 1060, 1124, 1177, 1189, 1197, 1261, 1279, 1296, 1320, 1344, 1393, 1454, 1463, 1493, 1504, 1706, 1723, 3047, 3097, 3133, 3146, 3159, 3165, 3237, 3250
Zero-point energy: 90.3 kcal/mol
Entropy at 298.15 K (vibrations below 60 cm^-1 counted as 60): 471.0 J/(mol K)
Rotational constants (GHz): 1.318, 0.411, 0.361

**C=C(CCl)CO/C=C\C=O, C7H9ClO2**

Frequencies (harmonic, cm-1): 20, 30, 76, 99, 141, 147, 195, 245, 362, 396, 399, 438, 470, 592, 681, 742, 789, 794, 858, 936, 944, 954, 962, 998, 1022, 1052, 1111, 1171, 1188, 1241, 1293, 1311, 1344, 1387, 1397, 1454, 1462, 1491, 1504, 1680, 1706, 1735, 2975, 3052, 3096, 3132, 3147, 3155, 3163, 3219, 3238
Zero-point energy: 92.9 kcal/mol
Entropy at 298.15 K (vibrations below 60 cm^-1 counted as 60): 440.8 J/(mol K)
Rotational constants (GHz): 1.764, 0.526, 0.449